**Conformers, computed (gas phase, atoms numbered as in the SMILES, hydrogens last, machine-learned potential, ±0.1 kcal/mol)**

C[C@H]1CC[C@H]1/C=N/c1cncnc1C#C[C@H]1CCCCS1

conformer	shape	ΔE (kcal/mol)
1	C4-C5-C6-N7 -128°; C6-N7-C8-C9 -126°; C15 on C16 axial	0.00
2	C4-C5-C6-N7 -11°; C6-N7-C8-C9 100°; C15 on C16 axial	0.17
3	C4-C5-C6-N7 -126°; C6-N7-C8-C9 -123°; C15 on C16 axial	0.85
4	C4-C5-C6-N7 0°; C6-N7-C8-C9 -127°; C15 on C16 axial	0.88
5	C4-C5-C6-N7 -136°; C6-N7-C8-C9 128°; C15 on C16 axial	1.01

C[C@H]1CC[C@H]1/C=N/c1cncnc1C#C[C@@H]1CCCCS1

conformer	shape	ΔE (kcal/mol)
1	C4-C5-C6-N7 -4°; C6-N7-C8-C9 -56°; C15 on C16 axial	0.00
2	C4-C5-C6-N7 -1°; C6-N7-C8-C9 -130°; C15 on C16 equatorial	0.16
3	C4-C5-C6-N7 -145°; C6-N7-C8-C9 119°; C15 on C16 axial	0.48
4	C4-C5-C6-N7 -139°; C6-N7-C8-C9 126°; C15 on C16 axial	0.53
5	C4-C5-C6-N7 -132°; C6-N7-C8-C9 129°; C15 on C16 equatorial	1.25

C[C@H]1CC[C@H]1/C=N\c1cncnc1C#C[C@@H]1CCCCS1

conformer	shape	ΔE (kcal/mol)
1	C4-C5-C6-N7 175°; C6-N7-C8-C9 -112°; C15 on C16 equatorial	0.00
2	C4-C5-C6-N7 -176°; C6-N7-C8-C9 -107°; C15 on C16 equatorial	0.08
3	C4-C5-C6-N7 -153°; C6-N7-C8-C9 87°; C15 on C16 equatorial	1.80
4	C4-C5-C6-N7 -163°; C6-N7-C8-C9 82°; C15 on C16 equatorial	1.89

C[C@H]1CC[C@@H]1/C=N/c1cncnc1C#C[C@H]1CCCCS1

conformer	shape	ΔE (kcal/mol)
1	C4-C5-C6-N7 -2°; C6-N7-C8-C9 -128°; C15 on C16 axial	0.00
2	C4-C5-C6-N7 126°; C6-N7-C8-C9 -130°; C15 on C16 axial	0.26
3	C4-C5-C6-N7 -102°; C6-N7-C8-C9 -126°; C15 on C16 axial	0.66

c1cc(CCC[C@H]2CCC[C@H]3NCOC[C@H]23)cnn1

conformer	shape	ΔE (kcal/mol)
1	C2-C3-C4-C5 -70°; C3-C4-C5-C6 -63°; C4-C5-C6-C7 178°; C5-C6-C7-C8 -69°; C6 on C7 equatorial; N12 on C11 equatorial; C15 on C16 equatorial; C10 on C11 equatorial; C7 on C16 equatorial	0.00
2	C2-C3-C4-C5 -64°; C3-C4-C5-C6 -67°; C4-C5-C6-C7 76°; C5-C6-C7-C8 59°; C6 on C7 equatorial; N12 on C11 equatorial; C15 on C16 equatorial; C10 on C11 equatorial; C7 on C16 equatorial	0.57
3	C2-C3-C4-C5 74°; C3-C4-C5-C6 178°; C4-C5-C6-C7 174°; C5-C6-C7-C8 141°; C6 on C7 equatorial; N12 on C11 equatorial; C15 on C16 equatorial; C10 on C11 equatorial; C7 on C16 equatorial	1.20
4	C2-C3-C4-C5 -103°; C3-C4-C5-C6 60°; C4-C5-C6-C7 -87°; C5-C6-C7-C8 145°; C6 on C7 equatorial; N12 on C11 equatorial; C15 on C16 equatorial; C10 on C11 equatorial; C7 on C16 equatorial	1.20
5	C2-C3-C4-C5 105°; C3-C4-C5-C6 -64°; C4-C5-C6-C7 -180°; C5-C6-C7-C8 142°; C6 on C7 equatorial; N12 on C11 equatorial; C15 on C16 equatorial; C10 on C11 equatorial; C7 on C16 equatorial	1.30

c1cc(CCC[C@H]2CCC[C@@H]3NCOC[C@H]23)cnn1

conformer	shape	ΔE (kcal/mol)
1	C2-C3-C4-C5 -114°; C3-C4-C5-C6 65°; C4-C5-C6-C7 -79°; C5-C6-C7-C8 143°; C6 on C7 equatorial; N12 on C11 axial; C15 on C16 equatorial; C10 on C11 equatorial; C7 on C16 axial	0.00
2	C2-C3-C4-C5 -90°; C3-C4-C5-C6 175°; C4-C5-C6-C7 58°; C5-C6-C7-C8 57°	7.43
3	C2-C3-C4-C5 -98°; C3-C4-C5-C6 -179°; C4-C5-C6-C7 -175°; C5-C6-C7-C8 -62°	7.91
4	C2-C3-C4-C5 115°; C3-C4-C5-C6 -64°; C4-C5-C6-C7 80°; C5-C6-C7-C8 58°	8.23